Enthalpies of isomers of C6H15NSSi (computed, gas phase, 298.15 K, machine-learned potential, ±0.008 eV)

isomer: ΔH relative to the lowest isomer listed (eV)
CS[C@@H]1C[N@@]1[Si](C)(C)C: 0.000
CS[C@@H]1C[N@]1[Si](C)(C)C: 0.000